Proton affinities (computed, gas phase, 298.15 K, ±2 kJ/mol):

COP(=O)(OC)c1cccc(CC#N)c1:

| ion formed | atom | proton affinity (kJ/mol) |
| --- | --- | --- |
| COP(=[OH+])(OC)c1cccc(CC#N)c1 | O | 900 |
| COP(=O)(OC)c1cccc(CC#[NH+])c1 | N | 805 |
| COP(=O)([OH+]C)c1cccc(CC#N)c1 | O | 781 |

CC(=O)c1ccc(C=O)cn1:

| ion formed | atom | proton affinity (kJ/mol) |
| --- | --- | --- |
| CC(=O)c1ccc(C=O)c[nH+]1 | N | 906 |
| CC(=[OH+])c1ccc(C=O)cn1 | O | 851 |
| CC(=O)c1ccc(C=[OH+])cn1 | O | 800 |

CP(C)CC#N:

| ion formed | atom | proton affinity (kJ/mol) |
| --- | --- | --- |
| C[PH+](C)CC#N | P | 891 |
| CP(C)CC#[NH+] | N | 807 |

O=Cc1cccc2ccc(C3CC3)cc12:

| ion formed | atom | proton affinity (kJ/mol) |
| --- | --- | --- |
| [OH+]=Cc1cccc2ccc(C3CC3)cc12 | O | 878 |